Enthalpies of homolysis (calculated, isolated molecules, 298.15 K, from a machine-learned potential, ±2 kJ/mol)

**C=CC1CC(CC)C(=O)O1**

bond: radicals formed | enthalpy of homolysis (kJ/mol)
- C-C: [CH]=C (vinyl radical) + CCC1C[CH]OC1=O | 416
- C-C: C=CC1C[CH]C(=O)O1 + [CH2]C (ethyl radical) | 355
- C-C: [CH2]C1CC(C=C)OC1=O + [CH3] (methyl radical) | 378
- C-H: [CH]=CC1CC(CC)C(=O)O1 + [H] (hydrogen atom) | 467
- C-H: C=[C]C1CC(CC)C(=O)O1 + [H] (hydrogen atom) | 458
- C-H: C=C[C]1CC(CC)C(=O)O1 + [H] (hydrogen atom) | 345
- C-H: C=CC1[CH]C(CC)C(=O)O1 + [H] (hydrogen atom) | 418
- C-H: C=CC1C[C](CC)C(=O)O1 + [H] (hydrogen atom) | 384
- C-H: C=CC1CC([CH]C)C(=O)O1 + [H] (hydrogen atom) | 414
- C-H: [CH2]CC1CC(C=C)OC1=O + [H] (hydrogen atom) | 425

**C=CC1CC(CN)OC1=O**

- C-C: [CH]=C (vinyl radical) + NCC1C[CH]C(=O)O1 | 395
- C-C: C=CC1C[CH]OC1=O + [CH2]N | 349
- C-N: [CH2]C1CC(C=C)C(=O)O1 + [NH2] (amino radical) | 367
- C-H: [CH]=CC1CC(CN)OC1=O + [H] (hydrogen atom) | 465
- C-H: C=[C]C1CC(CN)OC1=O + [H] (hydrogen atom) | 454
- C-H: C=C[C]1CC(CN)OC1=O + [H] (hydrogen atom) | 332
- C-H: C=CC1[CH]C(CN)OC1=O + [H] (hydrogen atom) | 417
- C-H: C=CC1C[C](CN)OC1=O + [H] (hydrogen atom) | 407
- C-H: C=CC1CC([CH]N)OC1=O + [H] (hydrogen atom) | 385
- N-H: C=CC1CC(C[NH])OC1=O + [H] (hydrogen atom) | 422